**Geometry (calculated, isolated molecules, Å, at the energy minimum)**

27
C11H12FNO2
H -2.002 -1.465 -1.241
H -4.299 -0.252 -2.976
F 4.864 1.491 3.608
H 0.513 0.580 4.085
H 4.424 1.039 1.111
H 2.228 0.415 0.157
C -0.153 0.094 1.636
C -1.785 -0.601 -1.872
H -4.003 -1.977 -2.794
H -4.056 -1.258 -4.401
H -1.683 -1.666 -3.729
C -2.237 -0.829 -3.304
H -0.882 0.023 2.437
C 3.555 0.935 1.744
N -0.693 -0.159 0.502
C 3.670 1.152 3.105
H -2.322 0.229 -1.410
C 1.204 0.453 2.055
O 0.440 -0.265 -2.721
C -3.733 -1.095 -3.374
C -0.313 -0.313 -1.792
O 0.234 -0.075 -0.551
C 2.595 1.031 3.966
H -1.979 0.042 -3.907
C 1.367 0.680 3.428
C 2.320 0.585 1.215
H 2.726 1.208 5.023
SMILES: CCCC(=O)O/N=C\c1ccc(F)cc1

29
C11H14N2O2
H -4.325 0.861 5.148
C -3.645 0.314 2.714
H 3.832 0.381 -3.542
H -1.738 -0.616 -0.745
H 3.640 -2.657 -3.207
H 4.041 -1.514 -1.920
C -1.124 -0.077 -0.026
C -1.591 1.353 3.421
N -3.529 1.409 4.870
H -1.027 1.899 4.166
O 2.484 0.573 -1.291
C -3.043 -0.030 1.512
H 3.433 -0.753 -4.822
C 3.360 -0.579 -3.748
H 1.390 -1.457 -3.484
H 1.358 0.204 -4.030
C 4.087 -1.684 -2.995
C -2.923 1.008 3.685
H 0.031 1.277 2.027
H 5.136 -1.728 -3.282
N 0.092 0.213 -0.294
H -2.898 1.576 5.635
C -1.717 0.308 1.248
C -0.997 1.009 2.223
C 1.888 -0.492 -3.376
H -4.677 0.049 2.899
C 1.680 0.004 -1.967
O 0.397 -0.280 -1.586
H -3.614 -0.570 0.768
SMILES: CCCC(=O)O/N=C/c1ccc(N)cc1

29
C11H14N2O2
C 0.914 3.408 0.746
N 2.498 5.235 0.819
H 2.229 -0.630 -0.960
N 0.365 -0.953 -0.482
C 2.837 1.770 -0.364
C 1.552 1.251 -0.147
H -2.017 -5.328 -0.033
H -3.288 -3.371 0.915
C 1.358 -0.142 -0.534
C 3.163 3.072 -0.035
C 2.201 3.912 0.532
H 3.471 5.438 0.970
H 3.595 1.132 -0.800
H -3.718 -5.402 -0.483
H -0.877 -3.042 0.248
C 0.590 2.104 0.417
C -2.801 -4.827 -0.601
O -2.865 -0.699 0.619
C -1.864 -1.172 0.163
H 4.162 3.445 -0.217
C -2.985 -3.392 -0.131
H -0.409 1.747 0.600
H -2.519 -4.861 -1.654
H -3.789 -2.911 -0.689
H 0.158 4.051 1.177
H -1.378 -2.578 -1.343
H 1.902 5.674 1.500
C -1.705 -2.592 -0.302
O -0.779 -0.337 0.068
SMILES: CCCC(=O)O/N=C\c1ccc(N)cc1

24
C7H12N2O3
C -0.532 -1.845 0.424
N 0.381 -2.738 -0.030
H 0.103 4.029 1.457
H -1.969 1.551 -0.390
N -0.739 -0.585 0.243
C 0.113 1.334 -0.764
C 1.599 -2.402 -0.755
H -0.973 1.825 1.006
O -1.808 4.273 0.553
H -0.521 -4.235 1.119
O 0.260 -0.007 -0.598
C 0.434 -4.021 0.648
H -1.114 3.775 -1.385
H 0.645 -4.805 -0.076
H 1.215 -4.037 1.414
C -1.026 3.484 -0.346
C -0.382 4.416 0.569
H 1.965 -3.316 -1.218
H -1.291 -2.278 1.064
C -1.035 2.011 -0.066
H -0.013 5.363 0.198
H 2.371 -2.020 -0.084
O 0.913 1.896 -1.461
H 1.406 -1.666 -1.521
SMILES: CN(C)/C=N\OC(=O)C[C@@H]1CO1

22
C5H12N2O2Si
C 2.153 1.424 0.936
N -1.692 -0.881 -0.958
C -2.515 -1.222 -2.101
H -1.717 -0.041 0.942
H -2.302 1.042 -0.327
C -2.290 0.004 0.020
O 1.737 -0.248 -0.813
H 1.351 1.500 3.546
H -3.437 -1.684 -1.755
C -0.352 -0.779 -1.159
H -1.986 -1.936 -2.729
H 0.978 -0.600 2.434
H 3.205 0.043 3.071
O 3.805 0.350 -0.419
H -3.309 -0.323 0.208
C 2.649 0.504 -0.132
Si 1.906 0.534 2.578
H -2.767 -0.345 -2.704
N 0.382 -0.024 -0.423
H 1.209 1.884 0.658
H 0.072 -1.389 -1.950
H 2.919 2.183 1.077
SMILES: CN(C)/C=N/OC(=O)C[SiH3]

22
C5H12N2O2Si
Si -1.752 1.954 -2.314
C 1.314 -0.421 2.125
H -1.777 3.415 -2.115
H 2.011 -0.001 1.415
C 0.028 1.388 -2.556
O 0.808 0.600 -0.366
C -0.088 -2.394 2.438
H -0.758 -2.175 0.046
H -0.745 -1.898 3.158
H 0.477 2.011 -3.328
H 1.867 -0.898 2.932
C -0.104 -1.346 0.285
H -2.512 1.619 -3.533
O 1.539 2.528 -1.094
H 0.009 0.348 -2.869
H -0.663 -3.144 1.903
N -0.041 -0.501 -0.687
N 0.484 -1.443 1.502
C 0.852 1.570 -1.325
H 0.710 0.386 2.546
H -2.369 1.296 -1.151
H 0.709 -2.894 2.986
SMILES: CN(C)/C=N\OC(=O)C[SiH3]